Calculated reaction thermochemistry (gas phase, 298.15 K, ±0.9 kcal/mol):

reaction: type, reaction enthalpy (kcal/mol)
CC(=O)Oc1cc2cccc(O)c2[nH]1 + O[N+](=O)[O-] (nitric acid) ⇌ CC(=O)Oc1cc2c([N+](=O)[O-])ccc(O)c2[nH]1 + O (water): nitration of the aromatic ring with nitric acid, -32.9
CC(=O)Oc1cc2cccc(OC(C)=O)c2[nH]1 + O[N+](=O)[O-] (nitric acid) ⇌ CC(=O)Oc1[nH]c2c(OC(C)=O)cccc2c1[N+](=O)[O-] + O (water): nitration of the aromatic ring with nitric acid, -28.6
CC(=O)Oc1cc2cccc(S(C)(=O)=O)c2[nH]1 + ClCl (chlorine) ⇌ CC(=O)Oc1cc2c(Cl)ccc(S(C)(=O)=O)c2[nH]1 + Cl (hydrogen chloride): chlorination of the aromatic ring, -29.6
CC(=O)Oc1cc2cccc(S)c2[nH]1 + O[N+](=O)[O-] (nitric acid) ⇌ CC(=O)Oc1cc2c([N+](=O)[O-])ccc(S)c2[nH]1 + O (water): nitration of the aromatic ring with nitric acid, -31.3